Conformers, calculated (gas phase, atoms numbered as in the SMILES, hydrogens last, ±0.4 kJ/mol)

**c1cc(S[C@H]2CCCCCS2)ncn1**

conformer,shape,energy above the lowest (kJ/mol)
1,C2-C3-S4-C5 171°; C3-S4-C5-C6 158°,0.0
2,C2-C3-S4-C5 -176°; C3-S4-C5-C6 74°,3.7
3,C2-C3-S4-C5 178°; C3-S4-C5-C6 82°,6.5
4,C2-C3-S4-C5 179°; C3-S4-C5-C6 79°,9.3
5,C2-C3-S4-C5 -174°; C3-S4-C5-C6 74°,11.9

**CC(=O)c1ccc2c(C(N)=O)c[nH]c2c1**

conformer,shape,energy above the lowest (kJ/mol)
1,C1-C2-C4-C5 1°; C7-C8-C9-N10 16°; C8-C9-N10-H21 25°,0.0
2,C1-C2-C4-C5 -1°; C7-C8-C9-N10 -169°; C8-C9-N10-H21 27°,0.7
3,C1-C2-C4-C5 -179°; C7-C8-C9-N10 -15°; C8-C9-N10-H21 -170°,2.2
4,C1-C2-C4-C5 179°; C7-C8-C9-N10 -168°; C8-C9-N10-H21 27°,4.9

**CN(c1nc[nH]n1)P(C)C**

conformer,shape,energy above the lowest (kJ/mol)
1,C1-N2-C3-N4 -180°; C1-N2-P8-C9 128°,0.0
2,C1-N2-C3-N4 -1°; C1-N2-P8-C9 127°,2.9
3,C1-N2-C3-N4 -177°; C1-N2-P8-C9 -44°,9.8
4,C1-N2-C3-N4 172°; C1-N2-P8-C9 36°,17.6
5,C1-N2-C3-N4 16°; C1-N2-P8-C9 -140°,19.7

**C=CCCC=N**

conformer,shape,energy above the lowest (kJ/mol)
1,C1-C2-C3-C4 -117°; C2-C3-C4-C5 -179°; C3-C4-C5-N6 1°,0.0
2,C1-C2-C3-C4 114°; C2-C3-C4-C5 70°; C3-C4-C5-N6 5°,0.3
3,C1-C2-C3-C4 0°; C2-C3-C4-C5 179°; C3-C4-C5-N6 0°,0.6
4,C1-C2-C3-C4 119°; C2-C3-C4-C5 -179°; C3-C4-C5-N6 -115°,2.1
5,C1-C2-C3-C4 -121°; C2-C3-C4-C5 63°; C3-C4-C5-N6 -126°,2.5

**CC#C[C@](N)(O)CC**

conformer,shape,energy above the lowest (kJ/mol)
1,C3-C4-N5-H12 -51°; C3-C4-O6-H14 47°; C3-C4-C7-C8 -59°,0.0
2,C3-C4-N5-H12 165°; C3-C4-O6-H14 70°; C3-C4-C7-C8 -61°,1.4
3,C3-C4-N5-H12 -169°; C3-C4-O6-H14 45°; C3-C4-C7-C8 -179°,2.2
4,C3-C4-N5-H12 46°; C3-C4-O6-H14 70°; C3-C4-C7-C8 180°,3.8
5,C3-C4-N5-H12 69°; C3-C4-O6-H14 164°; C3-C4-C7-C8 176°,5.5

**CSc1c[nH]nc1/C=N/[C@H]1C[C@H]2O[C@](/C=N\O)(NN)CCC[C@H]2N1**

conformer,shape,energy above the lowest (kJ/mol)
1,C1-S2-C3-C4 -115°; N6-C7-C8-N9 170°; C8-N9-C10-C11 120°; O13-C14-C15-N16 10°; C15-N16-O17-H36 -3°; hydrogen bond O17-H···O13 1.72 Å,0.0
2,C1-S2-C3-C4 -106°; N6-C7-C8-N9 11°; C8-N9-C10-C11 119°; O13-C14-C15-N16 -169°; C15-N16-O17-H36 179°,3.2
3,C1-S2-C3-C4 0°; N6-C7-C8-N9 180°; C8-N9-C10-C11 120°; O13-C14-C15-N16 -172°; C15-N16-O17-H36 177°; hydrogen bond N18-H···O17 2.22 Å; hydrogen bond N19-H···O13 2.26 Å,4.0
4,C1-S2-C3-C4 -116°; N6-C7-C8-N9 172°; C8-N9-C10-C11 122°; O13-C14-C15-N16 171°; C15-N16-O17-H36 179°,7.7
5,C1-S2-C3-C4 -104°; N6-C7-C8-N9 7°; C8-N9-C10-C11 115°; O13-C14-C15-N16 -172°; C15-N16-O17-H36 177°; hydrogen bond N18-H···O17 2.21 Å; hydrogen bond N19-H···O13 2.27 Å,16.8